# Vibrations (computed, gas phase, harmonic)

## Cc1cccc(/C=C/CCN)c1, C11H15N

Vibrational wavenumbers, cm⁻¹: 16, 31, 56, 78, 110, 164, 210, 236, 270, 305, 330, 368, 432, 439, 487, 528, 569, 618, 703, 752, 785, 835, 841, 892, 902, 908, 923, 951, 990, 996, 1004, 1012, 1032, 1065, 1111, 1119, 1131, 1171, 1184, 1188, 1218, 1273, 1306, 1322, 1337, 1348, 1351, 1378, 1418, 1426, 1466, 1480, 1494, 1506, 1521, 1526, 1630, 1654, 1656, 1705, 2970, 3034, 3039, 3076, 3091, 3105, 3127, 3134, 3141, 3172, 3176, 3178, 3200, 3503, 3592
Zero-point energy: 617.8 kJ/mol
Entropy at 298.15 K (vibrations below 60 cm^-1 counted as 60): 467.4 J/(mol K)
Rotational constants (GHz): 1.948, 0.398, 0.361

## ClC/C=C\c1cccc(-c2ccccc2)c1, C15H13Cl

Vibrational wavenumbers, cm⁻¹: 32, 45, 56, 90, 94, 138, 172, 253, 262, 302, 336, 389, 412, 423, 469, 490, 517, 592, 622, 627, 665, 698, 709, 718, 738, 771, 796, 824, 859, 885, 925, 929, 939, 956, 990, 994, 997, 1006, 1013, 1019, 1041, 1054, 1076, 1104, 1113, 1173, 1185, 1189, 1205, 1212, 1269, 1290, 1295, 1311, 1328, 1349, 1361, 1437, 1449, 1486, 1497, 1518, 1540, 1619, 1631, 1649, 1655, 1689, 3099, 3151, 3162, 3177, 3177, 3180, 3183, 3187, 3190, 3192, 3198, 3203, 3209
Zero-point energy: 614.8 kJ/mol
Entropy at 298.15 K (vibrations below 60 cm^-1 counted as 60): 492.4 J/(mol K)
Rotational constants (GHz): 0.630, 0.337, 0.226

## ClC/C=C\c1cccc(Br)c1, C9H8BrCl

Vibrational wavenumbers, cm⁻¹: 29, 62, 113, 137, 169, 235, 256, 316, 353, 422, 456, 470, 562, 649, 686, 699, 729, 794, 809, 851, 906, 932, 947, 996, 1004, 1013, 1049, 1097, 1121, 1187, 1190, 1219, 1266, 1291, 1316, 1337, 1423, 1455, 1501, 1513, 1608, 1640, 1692, 3101, 3153, 3164, 3183, 3190, 3194, 3203, 3216
Zero-point energy: 376.3 kJ/mol
Entropy at 298.15 K (vibrations below 60 cm^-1 counted as 60): 434.3 J/(mol K)
Rotational constants (GHz): 2.231, 0.239, 0.221

## ClC/C=C/c1cccc(Cl)c1, C9H8Cl2

Vibrational wavenumbers, cm⁻¹: 17, 66, 84, 126, 187, 222, 272, 308, 379, 410, 445, 462, 564, 625, 689, 708, 742, 795, 833, 883, 906, 917, 947, 987, 996, 1015, 1103, 1106, 1126, 1183, 1188, 1235, 1279, 1305, 1326, 1342, 1351, 1452, 1492, 1518, 1618, 1643, 1706, 3090, 3144, 3152, 3177, 3192, 3197, 3206, 3218
Zero-point energy: 376.4 kJ/mol
Entropy at 298.15 K (vibrations below 60 cm^-1 counted as 60): 432.3 J/(mol K)
Rotational constants (GHz): 2.166, 0.275, 0.253

## FC(F)(F)c1cccc(/C=C\CBr)c1, C10H8BrF3

Vibrational wavenumbers, cm⁻¹: 7, 25, 50, 98, 128, 137, 203, 245, 296, 330, 350, 396, 408, 467, 476, 525, 585, 608, 634, 669, 699, 720, 768, 783, 826, 878, 912, 931, 956, 995, 1012, 1017, 1038, 1097, 1120, 1166, 1179, 1193, 1211, 1217, 1240, 1268, 1330, 1350, 1362, 1428, 1472, 1498, 1529, 1637, 1658, 1690, 3111, 3155, 3174, 3187, 3189, 3196, 3202, 3216
Zero-point energy: 414.2 kJ/mol
Entropy at 298.15 K (vibrations below 60 cm^-1 counted as 60): 479.5 J/(mol K)
Rotational constants (GHz): 1.570, 0.173, 0.163

## FC(F)(F)c1cccc(/C=C\CS)c1, C10H9F3S

Vibrational wavenumbers, cm⁻¹: 6, 24, 59, 105, 132, 141, 205, 218, 263, 302, 328, 352, 395, 424, 475, 483, 541, 586, 625, 656, 686, 708, 722, 767, 774, 822, 847, 877, 927, 945, 994, 1004, 1011, 1016, 1045, 1097, 1121, 1179, 1188, 1191, 1211, 1218, 1273, 1277, 1331, 1348, 1362, 1428, 1470, 1497, 1530, 1637, 1658, 1692, 2703, 3072, 3134, 3153, 3177, 3189, 3194, 3203, 3218
Zero-point energy: 437.9 kJ/mol
Entropy at 298.15 K (vibrations below 60 cm^-1 counted as 60): 480.3 J/(mol K)
Rotational constants (GHz): 1.670, 0.240, 0.222